Calculated interaction energies of c1cc[nH]c1 (pyrrole) and O=c1cccc[nH]1 (2-pyridone), H···O (gas phase, molecules kept rigid in the shapes that they have in contact, zero with the same shapes far apart, ±0.1 kcal/mol):

| distance (Å) | interaction energy (kcal/mol) |
| --- | --- |
| 1.58 | -5.5 |
| 1.78 | -10.4 |
| 1.98 | -11.5 |
| 2.18 | -10.9 |
| 2.38 | -9.6 |
| 2.68 | -7.5 |
| 2.98 | -5.6 |
| 3.48 | -3.5 |
| 3.98 | -2.3 |
| 4.98 | -1.1 |
| 5.98 | -0.6 |
| 7.98 | -0.2 |